## Geometry and vibrations, computed (gas phase, Å, at the energy minimum)

### CCCS[C@H](C)Cn1nnc(C#Cc2nnsn2)n1, C10H13N7S2

32
C10H13N7S2
C 1.109 -1.868 -0.640
C 1.552 -1.237 0.671
C 0.987 -1.942 1.898
S -0.819 -1.878 2.047
C -1.037 -0.147 2.563
C -1.255 -0.017 4.063
C -2.214 0.463 1.812
N -1.976 0.496 0.382
N -2.732 -0.151 -0.488
N -2.195 0.046 -1.664
C -1.105 0.820 -1.443
C -0.221 1.255 -2.462
C 0.536 1.618 -3.328
C 1.416 2.047 -4.356
N 1.229 1.621 -5.653
N 2.123 2.118 -6.438
S 3.148 3.081 -5.559
N 2.435 2.861 -4.129
N -0.945 1.119 -0.154
H 1.459 -2.898 -0.713
H 1.507 -1.316 -1.491
H 0.023 -1.879 -0.722
H 2.642 -1.264 0.746
H 1.267 -0.183 0.688
H 1.218 -3.008 1.865
H 1.419 -1.547 2.818
H -0.137 0.391 2.265
H -0.415 -0.445 4.606
H -2.155 -0.552 4.367
H -1.356 1.030 4.352
H -3.124 -0.118 1.949
H -2.385 1.484 2.150

Vibrational wavenumbers, cm⁻¹: 8, 18, 25, 40, 62, 70, 72, 89, 146, 148, 168, 174, 227, 235, 244, 264, 309, 312, 351, 365, 400, 431, 453, 485, 497, 556, 558, 612, 647, 682, 698, 728, 741, 757, 792, 802, 843, 847, 876, 908, 919, 942, 1015, 1043, 1048, 1055, 1077, 1097, 1106, 1109, 1135, 1186, 1187, 1240, 1246, 1272, 1294, 1313, 1323, 1331, 1341, 1383, 1384, 1406, 1416, 1418, 1422, 1450, 1465, 1486, 1493, 1499, 1502, 1503, 1517, 1554, 2324, 3031, 3032, 3035, 3045, 3071, 3072, 3079, 3098, 3109, 3111, 3120, 3132, 3138
Zero-point energy: 150.4 kcal/mol
Entropy at 298.15 K (vibrations below 60 cm^-1 counted as 60): 602.6 J/(mol K)
Rotational constants (GHz): 0.693, 0.120, 0.113

### CC(C)[C@](N)(C#N)Cc1cccs1, C10H14N2S

27
C10H14N2S
C -2.821 0.192 0.120
C -1.691 0.222 1.144
C -1.891 1.397 2.096
C -0.291 0.246 0.490
N 0.724 0.220 1.534
C -0.180 1.461 -0.359
N -0.093 2.415 -1.009
C -0.090 -0.993 -0.408
C 1.289 -1.114 -0.978
C 1.817 -0.462 -2.061
C 3.175 -0.802 -2.306
C 3.656 -1.710 -1.407
S 2.464 -2.147 -0.260
H -2.778 1.067 -0.531
H -2.799 -0.701 -0.501
H -3.780 0.210 0.636
H -1.704 -0.703 1.726
H -1.813 2.346 1.563
H -2.885 1.345 2.538
H -1.174 1.394 2.915
H 1.647 0.166 1.120
H 0.693 1.066 2.085
H -0.805 -0.956 -1.228
H -0.325 -1.863 0.206
H 1.252 0.241 -2.654
H 3.763 -0.396 -3.114
H 4.641 -2.143 -1.359

Vibrational wavenumbers, cm⁻¹: 32, 65, 71, 89, 136, 165, 192, 229, 241, 273, 276, 312, 353, 372, 406, 423, 469, 501, 574, 595, 604, 638, 693, 710, 745, 761, 850, 862, 877, 884, 920, 923, 937, 977, 996, 1013, 1066, 1096, 1123, 1138, 1193, 1201, 1224, 1255, 1290, 1308, 1348, 1365, 1373, 1399, 1412, 1429, 1475, 1479, 1497, 1508, 1516, 1527, 1576, 1665, 2269, 3037, 3040, 3047, 3060, 3111, 3117, 3119, 3123, 3131, 3211, 3226, 3256, 3501, 3591
Zero-point energy: 140.8 kcal/mol
Entropy at 298.15 K (vibrations below 60 cm^-1 counted as 60): 484.8 J/(mol K)
Rotational constants (GHz): 1.463, 0.428, 0.392

### CP(C)[C@H]1CNCC[C@H](F)[C@H]1C#Cc1cccc2nn[nH]c12, C16H20FN4P

42
C16H20FN4P
C -0.882 -2.668 -3.589
P -1.284 -2.647 -1.799
C 0.350 -3.132 -1.115
C -1.330 -0.808 -1.490
C -1.944 -0.606 -0.106
N -2.048 0.797 0.347
C -2.283 1.803 -0.696
C -0.981 2.315 -1.298
C -0.270 1.380 -2.251
F -1.035 1.266 -3.416
C -0.013 -0.048 -1.751
C 0.863 -0.001 -0.585
C 1.533 0.100 0.417
C 2.027 0.344 1.731
C 3.310 0.117 2.201
C 3.668 0.416 3.535
C 2.766 0.947 4.438
C 1.463 1.181 3.978
N 0.345 1.690 4.602
N -0.622 1.709 3.739
N -0.179 1.228 2.557
C 1.122 0.883 2.662
H -0.756 -3.705 -3.899
H -1.710 -2.246 -4.156
H 0.031 -2.123 -3.837
H 0.361 -2.999 -0.035
H 0.495 -4.191 -1.326
H 1.180 -2.571 -1.546
H -2.041 -0.458 -2.242
H -1.349 -1.143 0.639
H -2.929 -1.080 -0.132
H -2.826 0.836 0.993
H -2.957 1.448 -1.482
H -2.777 2.645 -0.213
H -1.181 3.234 -1.852
H -0.293 2.564 -0.488
H 0.682 1.822 -2.549
H 0.516 -0.545 -2.568
H 4.051 -0.296 1.532
H 4.682 0.220 3.850
H 3.049 1.174 5.456
H -0.805 1.150 1.742

Vibrational wavenumbers, cm⁻¹: 28, 39, 49, 76, 86, 104, 122, 135, 165, 176, 191, 202, 217, 231, 240, 256, 260, 291, 299, 318, 332, 350, 390, 403, 433, 450, 493, 516, 537, 565, 583, 592, 636, 651, 676, 680, 694, 729, 760, 771, 808, 814, 822, 846, 856, 874, 883, 907, 922, 922, 942, 950, 956, 967, 984, 1002, 1006, 1043, 1056, 1060, 1082, 1099, 1116, 1127, 1172, 1173, 1194, 1221, 1249, 1256, 1264, 1283, 1289, 1310, 1316, 1324, 1328, 1336, 1339, 1356, 1381, 1384, 1408, 1413, 1416, 1434, 1459, 1459, 1465, 1470, 1473, 1481, 1490, 1500, 1509, 1514, 1551, 1646, 1666, 2286, 3011, 3012, 3028, 3030, 3043, 3044, 3049, 3061, 3071, 3091, 3100, 3112, 3116, 3127, 3128, 3170, 3192, 3205, 3217, 3509
Zero-point energy: 215.7 kcal/mol
Entropy at 298.15 K (vibrations below 60 cm^-1 counted as 60): 611.3 J/(mol K)
Rotational constants (GHz): 0.441, 0.166, 0.147

### CP(C)[C@H]1CNCC[C@@H](F)[C@H]1C#Cc1cccc2nn[nH]c12, C16H20FN4P

42
C16H20FN4P
C -0.620 2.833 1.445
P -1.067 1.067 1.652
C -1.595 1.099 3.409
C 0.613 0.294 1.853
C 0.458 -1.221 2.013
N 1.687 -1.814 2.532
C 2.561 -2.434 1.541
C 2.856 -1.502 0.366
C 2.909 -0.035 0.746
F 3.735 0.621 -0.169
C 1.558 0.691 0.700
C 0.894 0.507 -0.593
C 0.262 0.336 -1.610
C -0.638 0.134 -2.696
C -0.264 -0.001 -4.025
C -1.216 -0.206 -5.046
C -2.569 -0.284 -4.780
C -2.965 -0.149 -3.443
N -4.212 -0.175 -2.860
N -4.064 -0.000 -1.586
N -2.750 0.137 -1.306
C -2.018 0.055 -2.440
H -1.521 3.432 1.564
H -0.231 3.006 0.442
H 0.117 3.156 2.183
H -0.851 1.576 4.048
H -2.532 1.651 3.482
H -1.780 0.089 3.769
H 1.050 0.675 2.781
H -0.344 -1.417 2.725
H 0.145 -1.664 1.059
H 1.471 -2.486 3.253
H 2.147 -3.367 1.140
H 3.491 -2.683 2.051
H 3.825 -1.765 -0.057
H 2.121 -1.630 -0.429
H 3.355 0.101 1.732
H 1.795 1.752 0.809
H 0.785 0.055 -4.278
H -0.866 -0.304 -6.064
H -3.297 -0.442 -5.562
H -2.435 0.308 -0.354

Vibrational wavenumbers, cm⁻¹: 26, 31, 56, 65, 82, 91, 100, 122, 133, 168, 190, 210, 216, 226, 239, 244, 267, 272, 301, 321, 340, 363, 377, 386, 404, 412, 439, 522, 537, 562, 586, 588, 638, 646, 657, 690, 695, 733, 735, 759, 772, 809, 816, 823, 832, 855, 878, 886, 907, 925, 927, 937, 962, 967, 985, 1008, 1035, 1048, 1056, 1059, 1065, 1085, 1101, 1141, 1150, 1188, 1190, 1206, 1228, 1260, 1262, 1273, 1286, 1306, 1312, 1317, 1319, 1329, 1334, 1349, 1364, 1367, 1391, 1412, 1418, 1435, 1453, 1462, 1466, 1470, 1477, 1482, 1485, 1505, 1506, 1526, 1543, 1645, 1660, 2290, 2977, 2992, 3024, 3028, 3030, 3046, 3062, 3068, 3075, 3082, 3112, 3113, 3117, 3129, 3130, 3193, 3206, 3218, 3443, 3563
Zero-point energy: 215.3 kcal/mol
Entropy at 298.15 K (vibrations below 60 cm^-1 counted as 60): 621.9 J/(mol K)
Rotational constants (GHz): 0.370, 0.177, 0.143

### CP(C)[C@H]1CNCC[C@@H](F)[C@@H]1C#Cc1cccc2nn[nH]c12, C16H20FN4P

42
C16H20FN4P
C -3.269 -0.166 0.090
P -1.631 -0.164 0.910
C -1.980 -1.272 2.328
C -0.621 -1.297 -0.174
C -1.346 -2.557 -0.664
N -2.039 -2.376 -1.936
C -1.239 -2.816 -3.074
C -0.199 -1.787 -3.479
C 0.729 -1.328 -2.371
F 1.713 -0.560 -2.986
C 0.035 -0.464 -1.306
C 0.972 0.474 -0.690
C 1.693 1.237 -0.090
C 2.337 2.162 0.781
C 3.635 2.631 0.660
C 4.183 3.541 1.592
C 3.460 4.012 2.671
C 2.144 3.549 2.808
N 1.176 3.816 3.751
N 0.115 3.142 3.442
N 0.352 2.434 2.316
C 1.614 2.654 1.881
H -3.951 0.427 0.699
H -3.198 0.295 -0.893
H -3.680 -1.169 -0.025
H -1.053 -1.494 2.857
H -2.462 -2.207 2.041
H -2.638 -0.744 3.019
H 0.194 -1.619 0.484
H -2.069 -2.868 0.089
H -0.619 -3.378 -0.740
H -2.902 -2.899 -1.920
H -0.742 -3.774 -2.862
H -1.907 -2.977 -3.919
H 0.423 -2.205 -4.272
H -0.696 -0.901 -3.878
H 1.245 -2.167 -1.894
H -0.742 0.113 -1.819
H 4.239 2.289 -0.168
H 5.200 3.874 1.447
H 3.883 4.708 3.379
H -0.360 1.829 1.917

Vibrational wavenumbers, cm⁻¹: 23, 30, 50, 57, 73, 91, 102, 140, 158, 167, 191, 196, 215, 224, 229, 238, 262, 278, 304, 326, 344, 355, 385, 399, 441, 448, 505, 514, 542, 563, 569, 584, 598, 641, 653, 666, 681, 711, 735, 758, 767, 787, 815, 822, 843, 865, 875, 898, 917, 923, 930, 948, 965, 975, 984, 1012, 1025, 1052, 1064, 1065, 1074, 1102, 1115, 1135, 1162, 1189, 1196, 1197, 1237, 1257, 1266, 1279, 1286, 1311, 1318, 1318, 1326, 1335, 1340, 1350, 1361, 1378, 1395, 1412, 1414, 1428, 1454, 1457, 1460, 1468, 1472, 1479, 1486, 1489, 1506, 1512, 1544, 1645, 1661, 2293, 2952, 2959, 3018, 3028, 3029, 3035, 3041, 3049, 3079, 3091, 3102, 3114, 3120, 3126, 3136, 3192, 3206, 3218, 3458, 3554
Zero-point energy: 215.3 kcal/mol
Entropy at 298.15 K (vibrations below 60 cm^-1 counted as 60): 621.0 J/(mol K)
Rotational constants (GHz): 0.446, 0.156, 0.121